## Bond strengths, calculated (isolated molecules, 298.15 K, from a machine-learned potential, ±0.5 kcal/mol)

### COc1ccc2ccc(-c3ccccc3)cc2n1

| bond | radicals formed | bond dissociation enthalpy (kcal/mol) |
| --- | --- | --- |
| C-O | methyl radical ([CH3]) + [O]c1ccc2ccc(-c3ccccc3)cc2n1 | 74.4 |
| C-H | [CH2]Oc1ccc2ccc(-c3ccccc3)cc2n1 + hydrogen atom ([H]) | 98.5 |
| C-O | methoxy radical (C[O]) + [c]1ccc2ccc(-c3ccccc3)cc2n1 | 105.0 |
| C-H | COc1ccc2ccc(-c3c[c]ccc3)cc2n1 + hydrogen atom ([H]) | 112.6 |
| C-H | COc1ccc2ccc(-c3[c]cccc3)cc2n1 + hydrogen atom ([H]) | 112.7 |
| C-H | COc1ccc2[c]cc(-c3ccccc3)cc2n1 + hydrogen atom ([H]) | 112.7 |
| C-H | COc1c[c]c2ccc(-c3ccccc3)cc2n1 + hydrogen atom ([H]) | 112.8 |
| C-H | COc1ccc2c[c]c(-c3ccccc3)cc2n1 + hydrogen atom ([H]) | 112.9 |
| C-H | COc1ccc2ccc(-c3cc[c]cc3)cc2n1 + hydrogen atom ([H]) | 113.0 |
| C-H | COc1[c]cc2ccc(-c3ccccc3)cc2n1 + hydrogen atom ([H]) | 114.6 |
| C-H | COc1ccc2ccc(-c3ccccc3)[c]c2n1 + hydrogen atom ([H]) | 114.6 |
| C-C | COc1ccc2cc[c]cc2n1 + phenyl radical ([c]1ccccc1) | 118.2 |

### CC(C)c1nc(N)cs1

| bond | radicals formed | bond dissociation enthalpy (kcal/mol) |
| --- | --- | --- |
| C-C | methyl radical ([CH3]) + C[CH]c1nc(N)cs1 | 73.5 |
| C-H | C[C](C)c1nc(N)cs1 + hydrogen atom ([H]) | 81.5 |
| N-H | CC(C)c1nc([NH])cs1 + hydrogen atom ([H]) | 88.2 |
| C-H | [CH2]C(C)c1nc(N)cs1 + hydrogen atom ([H]) | 102.7 |
| C-C | isopropyl radical (C[CH]C) + Nc1cs[c]n1 | 103.2 |
| C-N | CC(C)c1n[c]cs1 + amino radical ([NH2]) | 106.8 |
| C-H | CC(C)c1nc(N)[c]s1 + hydrogen atom ([H]) | 119.2 |

### C=C(C)C(C)N

| bond | radicals formed | bond dissociation enthalpy (kcal/mol) |
| --- | --- | --- |
| C-C | C=C(C)[CH]N + methyl radical ([CH3]) | 70.1 |
| C-N | C=C(C)[CH]C + amino radical ([NH2]) | 73.0 |
| C-H | C=C(C)[C](C)N + hydrogen atom ([H]) | 78.7 |
| C-H | [CH2]C(=C)C(C)N + hydrogen atom ([H]) | 88.4 |
| C-C | C=[C]C + C[CH]N | 91.0 |
| C-C | C=[C]C(C)N + methyl radical ([CH3]) | 98.9 |
| N-H | C=C(C)C(C)[NH] + hydrogen atom ([H]) | 101.0 |
| C-H | [CH2]C(N)C(=C)C + hydrogen atom ([H]) | 101.9 |
| C-H | [CH]=C(C)C(C)N + hydrogen atom ([H]) | 111.9 |

### CCC(CO)c1ccccc1

| bond | radicals formed | bond dissociation enthalpy (kcal/mol) |
| --- | --- | --- |
| C-C | CC[CH]c1ccccc1 + [CH2]O | 75.2 |
| C-C | ethyl radical ([CH2]C) + OC[CH]c1ccccc1 | 78.7 |
| C-H | CC[C](CO)c1ccccc1 + hydrogen atom ([H]) | 89.5 |
| C-C | methyl radical ([CH3]) + [CH2]C(CO)c1ccccc1 | 89.7 |
| C-O | [CH2]C(CC)c1ccccc1 + hydroxyl radical ([OH]) | 95.3 |
| C-H | CCC([CH]O)c1ccccc1 + hydrogen atom ([H]) | 96.1 |
| C-H | C[CH]C(CO)c1ccccc1 + hydrogen atom ([H]) | 98.7 |
| C-H | [CH2]CC(CO)c1ccccc1 + hydrogen atom ([H]) | 101.6 |
| C-C | CC[CH]CO + phenyl radical ([c]1ccccc1) | 103.2 |
| O-H | CCC(C[O])c1ccccc1 + hydrogen atom ([H]) | 105.4 |
| C-H | CCC(CO)c1[c]cccc1 + hydrogen atom ([H]) | 112.0 |
| C-H | CCC(CO)c1c[c]ccc1 + hydrogen atom ([H]) | 112.5 |
| C-H | CCC(CO)c1cc[c]cc1 + hydrogen atom ([H]) | 113.0 |